Distorted molecules, calculated positions (Å) and forces (eV/Å, ±0.009). Atoms in the order of the SMILES, hydrogens last

# O=c1cc(CO)oc2ccccc12

Energy above the relaxed shape: 1.807 eV

atom x y z Fx Fy Fz
O1 -1.543 -2.091 -1.591 1.470 1.880 1.603
C2 -0.736 -1.314 -0.990 0.794 -2.965 -2.879
C3 0.719 -1.473 -1.099 0.511 4.229 3.470
C4 1.580 -0.558 -0.388 -4.316 -1.916 -1.127
C5 3.030 -0.602 -0.351 0.254 -1.400 -2.769
O6 3.504 -1.765 -1.016 0.853 4.437 -3.178
O7 1.111 0.445 0.371 -1.820 0.452 0.810
C8 -0.348 0.632 0.512 4.375 2.040 -0.139
C9 -0.697 1.852 1.257 -0.763 -4.391 -2.498
C10 -2.032 2.073 1.348 0.301 0.567 0.524
C11 -2.961 1.240 0.725 2.934 -2.225 -1.981
C12 -2.559 0.166 -0.111 2.773 1.821 2.007
C13 -1.105 -0.164 -0.262 -5.669 1.659 1.733
H14 1.171 -2.158 -1.693 1.023 -2.060 -1.567
H15 3.395 0.233 -0.917 0.404 0.484 -0.190
H16 3.396 -0.560 0.603 0.786 0.312 2.567
H17 3.419 -2.489 -0.519 -0.638 -4.039 3.102
H18 0.083 2.379 1.655 1.538 1.397 1.063
H19 -2.342 2.907 1.945 -0.423 0.300 0.093
H20 -3.942 1.427 0.864 -3.049 0.474 0.305
H21 -3.234 -0.490 -0.534 -1.334 -1.058 -0.949

# C#C[SiH2]OCOC(C)=O

Energy above the relaxed shape: 0.425 eV

atom x y z Fx Fy Fz
C1 2.593 3.282 -1.687 1.862 1.095 -0.647
C2 1.590 2.745 -1.308 -1.669 -1.099 0.560
Si3 0.047 1.865 -0.770 0.239 0.223 -0.707
O4 0.214 0.222 -1.018 -0.705 2.450 -0.820
C5 0.854 -0.545 -0.131 0.587 -2.382 1.400
O6 -0.014 -1.667 0.172 0.598 -0.056 -0.128
C7 -1.040 -1.401 1.036 1.777 -4.615 -3.161
C8 -1.897 -2.587 1.150 -0.664 -1.192 2.024
O9 -1.153 -0.388 1.546 -1.016 5.538 3.039
H10 3.491 3.793 -2.015 -0.655 -0.397 0.229
H11 -0.166 2.239 0.635 -0.015 -0.256 0.000
H12 -1.062 2.341 -1.642 0.293 -0.288 0.250
H13 1.130 -0.071 0.825 -0.215 0.166 -0.351
H14 1.740 -1.032 -0.563 -0.288 0.242 0.053
H15 -2.485 -2.727 0.275 -0.561 0.071 -0.668
H16 -1.338 -3.517 1.296 0.234 0.350 -0.224
H17 -2.533 -2.497 2.059 0.201 0.151 -0.849

# C(OCC1CC1)OC[C@H]1CO1

Energy above the relaxed shape: 1.060 eV

atom x y z Fx Fy Fz
C1 -0.484 0.918 -0.302 0.727 0.735 0.419
O2 0.248 0.753 -1.480 -0.052 -0.044 0.029
C3 1.480 0.057 -1.316 0.023 -0.035 0.004
C4 2.471 0.761 -0.439 0.006 0.013 0.006
C5 3.580 -0.066 0.151 -0.007 0.019 -0.001
C6 2.493 0.471 1.036 0.005 -0.005 -0.011
O7 -0.823 -0.309 0.301 0.105 1.806 -0.167
C8 -1.824 -0.837 -0.461 1.369 -8.136 1.442
C9 -3.181 -0.808 0.046 -0.867 1.243 0.150
C10 -3.460 -0.310 1.389 0.149 0.089 -0.098
O11 -3.564 0.551 0.244 -0.922 0.557 0.475
H12 0.088 1.455 0.454 0.043 0.107 -0.071
H13 -1.378 1.472 -0.583 0.016 -0.009 0.045
H14 1.293 -0.944 -0.914 -0.006 0.002 -0.009
H15 1.871 -0.048 -2.327 -0.004 0.003 0.005
H16 2.725 1.767 -0.746 0.003 -0.006 0.001
H17 3.575 -1.126 -0.062 0.000 0.002 -0.004
H18 4.559 0.380 0.219 0.002 -0.004 0.003
H19 2.741 1.278 1.708 -0.005 -0.003 0.001
H20 1.757 -0.229 1.407 0.006 -0.007 0.011
H21 -1.699 -0.814 -1.499 0.065 1.023 -1.559
H22 -1.542 -2.107 -0.308 -0.919 2.763 -0.623
H23 -3.936 -1.414 -0.446 0.248 -0.070 -0.072
H24 -4.405 -0.550 1.859 0.011 -0.039 -0.021
H25 -2.628 -0.088 2.040 0.007 -0.004 0.042

# C/N=C(\Cc1ccccc1)[S@](C)=O

Energy above the relaxed shape: 0.292 eV

atom x y z Fx Fy Fz
C1 -1.080 -2.457 -1.377 -1.924 -0.368 -0.473
N2 -1.782 -1.170 -1.237 0.086 -0.950 -0.988
C3 -1.713 -0.490 -0.191 0.345 0.259 0.544
C4 -0.949 -0.739 1.092 1.764 -0.587 -1.793
C5 0.491 -0.202 0.946 -0.938 0.493 0.343
C6 0.760 1.134 1.211 0.177 1.340 0.460
C7 2.062 1.662 1.080 -1.144 0.297 0.538
C8 3.074 0.818 0.681 1.621 1.774 -0.116
C9 2.815 -0.480 0.393 0.564 -1.649 -0.032
C10 1.551 -0.993 0.559 -0.815 -1.667 -0.817
S11 -2.664 1.083 -0.269 -0.064 -0.318 0.233
C12 -1.634 1.872 -1.497 0.710 -0.797 -0.504
O13 -2.434 1.770 1.024 -0.043 0.205 0.218
H14 -0.220 -2.322 -1.996 0.599 0.159 -0.287
H15 -0.813 -2.905 -0.433 0.233 -0.147 0.301
H16 -1.769 -3.174 -1.925 0.776 0.920 0.662
H17 -0.872 -1.809 1.284 -0.295 0.054 0.093
H18 -1.428 -0.233 1.860 -0.860 0.797 1.555
H19 -0.037 1.807 1.560 0.258 -0.465 -0.260
H20 2.251 2.712 1.358 -0.091 -0.681 -0.295
H21 4.097 1.213 0.571 -0.584 -0.266 0.101
H22 3.617 -1.161 0.124 -0.094 0.201 -0.117
H23 1.345 -2.045 0.287 0.282 0.599 0.338
H24 -1.691 1.237 -2.401 -0.017 0.392 0.390
H25 -0.590 1.920 -1.148 -0.466 0.100 -0.048
H26 -2.051 2.848 -1.679 -0.079 0.303 -0.047

# N[C@H](C(=O)NC[C@@H]1CO1)c1ccc(Cl)cc1

Energy above the relaxed shape: 0.586 eV

atom x y z Fx Fy Fz
N1 0.351 -2.764 1.720 0.808 0.125 -1.789
C2 -0.114 -1.881 0.655 -0.443 0.877 1.052
C3 1.053 -1.509 -0.243 -1.810 -0.615 0.328
O4 2.157 -1.476 0.196 2.679 0.157 0.928
N5 0.737 -1.214 -1.495 -3.097 0.665 -2.460
C6 1.643 -0.576 -2.422 -2.069 0.637 -0.129
C7 1.237 0.865 -2.715 -0.005 -0.954 0.230
C8 0.569 1.641 -1.714 -0.803 2.291 0.378
O9 -0.193 1.129 -2.830 0.800 -0.638 0.244
C10 -0.710 -0.535 1.141 -0.224 -1.334 -1.108
C11 -1.943 -0.084 0.668 -0.501 -0.476 -0.748
C12 -2.429 1.171 1.031 -1.408 -1.090 -1.037
C13 -1.710 1.917 1.902 1.087 1.778 0.684
Cl14 -2.287 3.514 2.322 -0.021 -0.226 0.056
C15 -0.451 1.541 2.351 -0.330 -2.084 -0.783
C16 0.032 0.263 1.951 0.472 2.118 1.778
H17 1.327 -2.532 1.872 -0.049 -0.120 0.168
H18 -0.161 -2.612 2.541 -0.703 0.217 1.255
H19 -0.898 -2.332 0.090 -0.472 -0.659 -0.542
H20 -0.295 -1.123 -1.774 2.259 -0.291 0.830
H21 1.683 -1.115 -3.332 -0.195 -0.630 -0.990
H22 2.577 -0.662 -1.999 2.235 0.292 0.966
H23 1.843 1.364 -3.445 0.130 0.187 -0.295
H24 0.638 2.757 -1.783 0.139 -1.099 0.283
H25 0.307 1.267 -0.721 0.144 -0.128 -0.402
H26 -2.539 -0.717 -0.032 0.567 0.573 0.675
H27 -3.392 1.531 0.640 0.578 -0.196 0.271
H28 0.116 2.135 3.011 0.422 0.679 0.530
H29 0.988 -0.053 2.372 -0.193 -0.054 -0.375

# COCC[C@H](C)C=[N+]=[N-]

Energy above the relaxed shape: 7.379 eV

atom x y z Fx Fy Fz
C1 -2.797 0.248 1.514 1.152 -5.101 -7.718
O2 -1.433 -0.322 1.228 -2.683 5.229 0.106
C3 -0.881 1.027 0.831 7.753 -10.680 2.214
C4 0.767 0.500 0.579 -2.330 0.955 3.712
C5 0.935 -0.634 -0.366 -7.691 -2.896 2.261
C6 2.214 -1.116 -0.480 7.549 -2.006 3.654
C7 0.299 -0.414 -1.772 -9.449 -7.051 10.599
N8 0.850 0.109 -2.599 13.174 11.423 -15.843
N9 1.662 0.762 -3.409 -5.201 -4.232 4.984
H10 -3.400 0.596 0.607 1.331 -0.513 0.584
H11 -3.324 -0.499 1.889 -2.373 -3.565 1.620
H12 -2.850 0.941 2.128 0.594 6.575 5.763
H13 -1.099 1.247 -0.043 -3.016 2.016 -8.025
H14 -0.921 1.753 1.455 -0.452 4.221 4.605
H15 1.210 0.328 1.674 -0.886 -0.077 -2.505
H16 1.280 1.286 0.172 1.425 2.527 -0.793
H17 0.212 -1.501 0.223 1.773 1.931 -2.111
H18 2.915 -0.399 -0.801 0.766 1.524 -0.716
H19 2.865 -1.412 0.608 -2.450 0.836 -2.523
H20 2.516 -1.943 -1.059 -0.794 -1.295 -0.956
H21 -0.797 -0.697 -2.052 1.808 0.176 1.087